Computed isomers of C8H13BrO2S (isolated molecules, 298.15 K, ±0.9 kJ/mol):

| isomer | ΔH relative to the lowest isomer listed (kJ/mol) |
| --- | --- |
| CS[C@@H]1CC[C@H](Br)[C@@H](C(=O)O)C1 | 1.6 |
| CS[C@@H]1CC[C@H](Br)[C@H](C(=O)O)C1 | 1.4 |
| CS[C@@H]1CC[C@@H](Br)[C@H](C(=O)O)C1 | 0.0 |
| CS[C@@H]1CC[C@@H](Br)[C@@H](C(=O)O)C1 | 0.0 |